Relaxed molecules, calculated positions (Å). Atoms in the order of the SMILES, hydrogens last

atom,x (Å),y (Å),z (Å)
N1,2.283,-1.757,-1.583
C2,1.826,-1.486,-0.556
C3,1.226,-1.114,0.727
C4,0.397,0.160,0.591
Br5,-0.234,0.630,2.378
C6,-0.771,0.006,-0.361
C7,-1.586,1.265,-0.563
Cl8,-0.587,2.580,-1.247
H9,2.019,-0.969,1.457
H10,0.598,-1.935,1.076
H11,1.026,0.995,0.293
H12,-1.438,-0.778,0.008
H13,-0.373,-0.321,-1.325
H14,-2.395,1.092,-1.267
H15,-1.992,1.635,0.373

SMILES: N#CC[C@H](Br)CCCl

atom,x (Å),y (Å),z (Å)
C1,-0.560,-1.214,-1.552
S2,0.175,-2.852,-1.538
O3,-0.901,-3.782,-1.980
C4,0.227,-3.102,0.297
N5,-1.133,-3.323,0.740
C6,0.913,-1.899,0.916
O7,2.083,-1.653,0.658
N8,0.129,-1.153,1.715
C9,0.565,0.158,2.175
C10,0.401,1.211,1.112
C11,1.438,1.500,0.225
C12,1.259,2.407,-0.811
C13,0.032,3.050,-0.989
N14,-0.171,3.910,-2.068
C15,-1.007,2.768,-0.100
C16,-0.818,1.861,0.934
H17,0.151,-0.480,-1.177
H18,-1.474,-1.221,-0.962
H19,-0.788,-1.012,-2.596
H20,0.894,-3.961,0.409
H21,-1.644,-3.744,-0.037
H22,-1.146,-3.994,1.497
H23,-0.848,-1.409,1.720
H24,1.610,0.069,2.464
H25,-0.019,0.409,3.060
H26,2.386,0.991,0.338
H27,2.074,2.614,-1.492
H28,-0.891,4.598,-1.920
H29,0.670,4.332,-2.426
H30,-1.964,3.260,-0.222
H31,-1.639,1.659,1.613

SMILES: C[S@](=O)[C@H](N)C(=O)NCc1ccc(N)cc1

atom,x (Å),y (Å),z (Å)
C1,-0.095,2.474,0.653
C2,0.478,1.076,0.834
C3,-0.092,0.056,-0.144
N4,-1.531,-0.078,0.077
C5,0.584,-1.292,0.084
C6,0.404,-2.282,-1.033
F7,-0.884,-2.615,-1.230
F8,1.063,-3.419,-0.783
F9,0.861,-1.810,-2.200
H10,0.398,3.180,1.318
H11,0.045,2.823,-0.369
H12,-1.159,2.506,0.883
H13,0.285,0.722,1.850
H14,1.561,1.110,0.700
H15,0.150,0.394,-1.162
H16,-1.934,-0.745,-0.566
H17,-1.991,0.805,-0.097
H18,1.660,-1.157,0.192
H19,0.198,-1.747,0.996

SMILES: CC[C@H](N)CC(F)(F)F